Computed bond dissociation enthalpies (isolated molecules, 298.15 K, ±0.5 kcal/mol):

**C#CCCC=Cc1ccc(C)cc1**

bond	radicals formed	bond dissociation enthalpy (kcal/mol)
C-C	[C]#C + [CH2]CC=Cc1ccc(C)cc1	125.4
C-C	C#C[CH2] + [CH2]C=Cc1ccc(C)cc1	59.5
C-C	C#CC[CH2] + [CH]=Cc1ccc(C)cc1	101.8
C-C	[CH]=CCCC#C + Cc1cc[c]cc1	116.7
C-C	C#CCCC=Cc1cc[c]cc1 + methyl radical ([CH3])	103.4
C-H	[C]#CCCC=Cc1ccc(C)cc1 + hydrogen atom ([H])	133.2
C-H	C#C[CH]CC=Cc1ccc(C)cc1 + hydrogen atom ([H])	89.3
C-H	C#CC[CH]C=Cc1ccc(C)cc1 + hydrogen atom ([H])	82.0
C-H	C#CCC[C]=Cc1ccc(C)cc1 + hydrogen atom ([H])	108.3
C-H	C#CCCC=[C]c1ccc(C)cc1 + hydrogen atom ([H])	104.1
C-H	C#CCCC=Cc1[c]cc(C)cc1 + hydrogen atom ([H])	112.6
C-H	C#CCCC=Cc1c[c]c(C)cc1 + hydrogen atom ([H])	112.4
C-H	C#CCCC=Cc1ccc([CH2])cc1 + hydrogen atom ([H])	88.0

**CCC1CCN(OC)CC1**

bond	radicals formed	bond dissociation enthalpy (kcal/mol)
C-C	methyl radical ([CH3]) + [CH2]C1CCN(OC)CC1	89.4
C-C	ethyl radical ([CH2]C) + CON1CC[CH]CC1	88.2
N-O	CCC1CC[N]CC1 + methoxy radical (C[O])	55.8
C-O	CCC1CCN([O])CC1 + methyl radical ([CH3])	54.1
C-H	[CH2]CC1CCN(OC)CC1 + hydrogen atom ([H])	101.0
C-H	C[CH]C1CCN(OC)CC1 + hydrogen atom ([H])	98.8
C-H	CC[C]1CCN(OC)CC1 + hydrogen atom ([H])	97.8
C-H	CCC1[CH]CN(OC)CC1 + hydrogen atom ([H])	100.3
C-H	CCC1C[CH]N(OC)CC1 + hydrogen atom ([H])	95.0
C-H	[CH2]ON1CCC(CC)CC1 + hydrogen atom ([H])	96.4